**Isomers (computed, gas phase, 298.15 K)**

**C5H5BrN2O2 (±1.9 kJ/mol)**

isomer: relative enthalpy (kJ/mol)
- CC(=O)Oc1c[nH]c(Br)n1: 8
- N#CC/C=N\OC(=O)CBr: 202
- CC(=O)Oc1cc(Br)n[nH]1: 59
- CC(=O)Oc1nc(Br)c[nH]1: 0
- COC(=O)c1c[nH]c(Br)n1: 11

**C12H19N3O4 (±1.2 kJ/mol)**

- CCC[C@](C)(/C(=N/O)NO)c1cnccc1C(O)O: 0
- CCC[C@](C)(/C(=N\O)NO)c1cnccc1C(O)O: 15

**C8H7ClO (±0.8 kJ/mol)**

- O/C=C\c1cccc(Cl)c1: 0
- O/C=C/c1cccc(Cl)c1: 2

**C14H16N6O2S2 (±1.4 kJ/mol)**

- O=S(=O)(C#Cc1nc2nccnc2[nH]1)N[C@H]1N[C@@H]2CCCC[C@@H]2S1: 1
- O=S(=O)(C#Cc1nc2nccnc2[nH]1)N[C@H]1N[C@@H]2CCCC[C@H]2S1: 0
- O=S(=O)(C#Cc1nc2nccnc2[nH]1)N[C@H]1N[C@H]2CCCC[C@H]2S1: 9
- O=S(=O)(C#Cc1nc2nccnc2[nH]1)N[C@H]1N[C@H]2CCCC[C@@H]2S1: 9

**C10H18N2O (±1 kJ/mol)**

- CN(C)[C@H]1CCC[C@H](/C=C\C=O)N1: 23
- CN(C)[C@H]1CCC[C@@H](/C=C\C=O)N1: 11
- CN(C)[C@H]1CCC[C@@H](/C=C/C=O)N1: 0

**C15H20ClF5N2O (±1.4 kJ/mol)**

- C[C@]12C[C@](N)(C#N)C[C@](Cl)(C(F)F)C[C@@]1(C(F)(F)F)CC[C@@H]2CO: 0
- C[C@]12C[C@](N)(C#N)C[C@@](Cl)(C(F)F)C[C@]1(C(F)(F)F)CC[C@@H]2CO: 10
- C[C@]12C[C@](N)(C#N)C[C@](Cl)(C(F)F)C[C@]1(C(F)(F)F)CC[C@H]2CO: 38
- C[C@]12C[C@](N)(C#N)C[C@](Cl)(C(F)F)C[C@@]1(C(F)(F)F)CC[C@H]2CO: 2

**C5H10N2O4S (±0.9 kJ/mol)**

- NC(=O)[C@H]1OCC[C@H]1S(N)(=O)=O: 7
- NC(=O)[C@H]1OCC[C@@H]1S(N)(=O)=O: 0

**C14H19NO2 (±1.1 kJ/mol)**

- c1ccc(N[C@H]2OCC[C@H]3CCCO[C@@H]32)cc1: 4
- c1ccc(N[C@H]2OCC[C@@H]3CCCO[C@H]32)cc1: 0
- c1ccc(N[C@H]2OCC[C@@H]3CCCO[C@@H]32)cc1: 15
- c1ccc(N[C@H]2OCC[C@H]3CCCO[C@H]32)cc1: 6